Enthalpies of isomers of C8H11P, calculated (isolated molecules, 298.15 K, from a machine-learned potential, ±0.19 kcal/mol):

isomer: relative enthalpy (kcal/mol)
- C#CC(=C)/C=C\P(C)C: 4.3
- C#CC(=C)/C=C/P(C)C: 0.0